## Computed vibrations (isolated molecules, harmonic)

### C#C[C@@H]1N[C@@](O)(OC)N[C@@H]2C[C@H]12, C8H12N2O2

Frequencies (harmonic, cm-1): 66, 90, 110, 122, 178, 190, 267, 294, 308, 341, 376, 418, 445, 491, 522, 552, 604, 639, 651, 666, 702, 737, 779, 832, 850, 889, 922, 975, 1023, 1039, 1053, 1056, 1078, 1118, 1138, 1168, 1182, 1188, 1200, 1221, 1255, 1281, 1333, 1361, 1365, 1389, 1421, 1458, 1483, 1484, 1500, 1501, 1527, 2177, 3019, 3048, 3125, 3144, 3153, 3155, 3186, 3241, 3464, 3509, 3571, 3826
Zero-point energy: 523 kJ/mol
Entropy at 298.15 K (vibrations below 60 cm^-1 counted as 60): 438.7 J/(mol K)
Rotational constants (GHz): 1.584, 0.743, 0.634

### C#C[C@@H]1N[C@@](O)(OC)N[C@H]2C[C@@H]12, C8H12N2O2

Frequencies (harmonic, cm-1): 67, 95, 111, 119, 169, 221, 262, 280, 345, 359, 411, 417, 444, 476, 521, 544, 578, 644, 653, 667, 690, 759, 815, 821, 850, 888, 902, 969, 1025, 1038, 1052, 1070, 1092, 1123, 1137, 1142, 1171, 1190, 1199, 1223, 1236, 1249, 1304, 1344, 1358, 1402, 1414, 1454, 1465, 1491, 1496, 1502, 1526, 2180, 2972, 3052, 3131, 3136, 3157, 3189, 3197, 3234, 3462, 3544, 3554, 3830
Zero-point energy: 523 kJ/mol
Entropy at 298.15 K (vibrations below 60 cm^-1 counted as 60): 437.4 J/(mol K)
Rotational constants (GHz): 1.551, 0.729, 0.576

### C#C[C@@H]1N[C@@](O)(S)C[C@@H](C=C)C[C@@H]1NC(=C)OC(F)(F)F, C13H17F3N2O2S

Frequencies (harmonic, cm-1): 21, 27, 29, 55, 60, 71, 76, 104, 118, 134, 153, 198, 202, 205, 230, 256, 274, 292, 304, 339, 345, 362, 370, 383, 394, 402, 431, 482, 497, 501, 516, 544, 561, 592, 623, 630, 648, 656, 659, 678, 689, 707, 731, 760, 780, 825, 845, 866, 874, 879, 921, 942, 947, 955, 990, 1006, 1017, 1032, 1040, 1075, 1098, 1120, 1140, 1154, 1187, 1190, 1206, 1233, 1253, 1266, 1282, 1288, 1296, 1311, 1325, 1331, 1343, 1355, 1365, 1379, 1397, 1408, 1445, 1464, 1481, 1495, 1514, 1520, 1693, 1721, 2182, 2696, 3016, 3019, 3054, 3057, 3065, 3087, 3110, 3126, 3145, 3196, 3237, 3296, 3462, 3535, 3587, 3814
Zero-point energy: 767 kJ/mol
Entropy at 298.15 K (vibrations below 60 cm^-1 counted as 60): 641.7 J/(mol K)
Rotational constants (GHz): 0.392, 0.191, 0.162

### C#C[C@@H]1N[C@@H](Oc2cccc3c2CN(C)CC3)CC[C@@H]1C(N)=O, C18H23N3O2

Frequencies (harmonic, cm-1): 6, 25, 43, 51, 79, 88, 100, 118, 134, 140, 182, 216, 224, 252, 266, 271, 298, 302, 334, 348, 366, 382, 401, 407, 430, 483, 488, 493, 497, 519, 522, 543, 552, 574, 645, 647, 668, 675, 687, 702, 732, 749, 767, 785, 811, 822, 825, 853, 873, 901, 901, 915, 943, 966, 982, 995, 1009, 1011, 1046, 1059, 1080, 1082, 1088, 1099, 1104, 1115, 1142, 1157, 1172, 1178, 1185, 1206, 1215, 1222, 1227, 1235, 1266, 1281, 1287, 1300, 1324, 1328, 1330, 1350, 1362, 1368, 1379, 1385, 1387, 1399, 1402, 1415, 1426, 1459, 1475, 1483, 1486, 1496, 1498, 1499, 1505, 1508, 1513, 1514, 1620, 1634, 1650, 1753, 2179, 2894, 2915, 2942, 3000, 3038, 3050, 3061, 3074, 3081, 3084, 3085, 3089, 3093, 3106, 3116, 3122, 3174, 3188, 3204, 3462, 3514, 3533, 3704
Zero-point energy: 1025 kJ/mol
Entropy at 298.15 K (vibrations below 60 cm^-1 counted as 60): 623.0 J/(mol K)
Rotational constants (GHz): 0.461, 0.160, 0.133

### C#C[C@@H]1N[C@H](Oc2cccc3c2CN(C)CC3)CC[C@@H]1C(N)=O, C18H23N3O2

Frequencies (harmonic, cm-1): 17, 35, 38, 57, 86, 98, 109, 112, 137, 157, 192, 218, 248, 261, 272, 282, 289, 292, 315, 343, 355, 379, 400, 404, 417, 442, 491, 495, 504, 511, 535, 552, 573, 599, 614, 648, 650, 676, 688, 704, 718, 733, 778, 782, 818, 838, 841, 852, 884, 903, 909, 915, 966, 977, 985, 1001, 1010, 1026, 1058, 1074, 1081, 1082, 1089, 1107, 1141, 1145, 1154, 1157, 1174, 1185, 1197, 1203, 1212, 1222, 1229, 1242, 1266, 1280, 1286, 1305, 1321, 1330, 1340, 1345, 1350, 1363, 1376, 1382, 1386, 1396, 1408, 1419, 1425, 1460, 1475, 1484, 1488, 1493, 1498, 1503, 1505, 1509, 1513, 1519, 1619, 1638, 1654, 1752, 2181, 2894, 2912, 2938, 2940, 2943, 3031, 3038, 3065, 3075, 3078, 3081, 3084, 3095, 3103, 3119, 3124, 3177, 3193, 3208, 3461, 3510, 3517, 3699
Zero-point energy: 1025 kJ/mol
Entropy at 298.15 K (vibrations below 60 cm^-1 counted as 60): 620.4 J/(mol K)
Rotational constants (GHz): 0.481, 0.135, 0.119

### C#C[C@@H]1N[C@H](Oc2cccc3c2CN(C)CC3)CC[C@H]1C(N)=O, C18H23N3O2

Frequencies (harmonic, cm-1): 16, 28, 37, 37, 82, 86, 107, 114, 133, 161, 173, 208, 221, 239, 255, 264, 276, 294, 320, 334, 344, 376, 384, 400, 419, 454, 487, 490, 498, 510, 514, 542, 566, 574, 595, 610, 650, 654, 663, 670, 724, 735, 765, 778, 803, 819, 852, 859, 879, 884, 912, 926, 975, 987, 996, 1010, 1018, 1025, 1057, 1076, 1082, 1089, 1106, 1108, 1129, 1140, 1157, 1157, 1174, 1180, 1195, 1208, 1212, 1221, 1230, 1238, 1266, 1270, 1290, 1306, 1311, 1330, 1343, 1345, 1356, 1358, 1374, 1383, 1387, 1400, 1417, 1419, 1432, 1459, 1475, 1478, 1488, 1493, 1497, 1503, 1507, 1509, 1514, 1518, 1633, 1639, 1653, 1766, 2178, 2890, 2912, 2938, 2946, 2959, 3038, 3048, 3056, 3060, 3074, 3078, 3081, 3084, 3098, 3113, 3122, 3176, 3195, 3220, 3460, 3520, 3591, 3725
Zero-point energy: 1024 kJ/mol
Entropy at 298.15 K (vibrations below 60 cm^-1 counted as 60): 628.7 J/(mol K)
Rotational constants (GHz): 0.560, 0.114, 0.100